Conformers (calculated, gas phase, atoms numbered as in the SMILES, hydrogens last, machine-learned potential, ±0.4 kJ/mol)

COC/C(=C\CO)C1CC1

conformer,shape,relative energy (kJ/mol)
1,C1-O2-C3-C4 179°; O2-C3-C4-C5 -64°; C4-C5-C6-O7 86°; C5-C6-O7-H19 -60°; C3-C4-C8-C9 -150°; hydrogen bond O7-H···O2 2.08 Å,0.00
2,C1-O2-C3-C4 -177°; O2-C3-C4-C5 61°; C4-C5-C6-O7 -87°; C5-C6-O7-H19 60°; C3-C4-C8-C9 -156°; hydrogen bond O7-H···O2 2.07 Å,0.00
3,C1-O2-C3-C4 -66°; O2-C3-C4-C5 -43°; C4-C5-C6-O7 -30°; C5-C6-O7-H19 68°; C3-C4-C8-C9 -154°; hydrogen bond O7-H···O2 1.86 Å,3.09
4,C1-O2-C3-C4 177°; O2-C3-C4-C5 65°; C4-C5-C6-O7 0°; C5-C6-O7-H19 -48°; C3-C4-C8-C9 -154°; hydrogen bond O7-H···O2 1.89 Å,3.35
5,C1-O2-C3-C4 70°; O2-C3-C4-C5 -115°; C4-C5-C6-O7 -122°; C5-C6-O7-H19 55°; C3-C4-C8-C9 86°,6.59

Nc1cccc(C(=O)CCl)c1

conformer,shape,relative energy (kJ/mol)
1,H12-N1-C2-C3 159°; C5-C6-C7-O8 -175°; C6-C7-C9-Cl10 71°,0.00
2,H12-N1-C2-C3 -26°; C5-C6-C7-O8 -2°; C6-C7-C9-Cl10 -71°,1.32
3,H12-N1-C2-C3 -159°; C5-C6-C7-O8 177°; C6-C7-C9-Cl10 180°,2.28
4,H12-N1-C2-C3 26°; C5-C6-C7-O8 -4°; C6-C7-C9-Cl10 -180°,5.36

NCOc1coc(CO)c1

conformer,shape,relative energy (kJ/mol)
1,H11-N1-C2-O3 -60°; N1-C2-O3-C4 180°; C2-O3-C4-C5 1°; O6-C7-C8-O9 -66°; C7-C8-O9-H18 57°,0.00
2,H11-N1-C2-O3 -60°; N1-C2-O3-C4 -74°; C2-O3-C4-C5 -5°; O6-C7-C8-O9 65°; C7-C8-O9-H18 -57°,1.27
3,H11-N1-C2-O3 -64°; N1-C2-O3-C4 65°; C2-O3-C4-C5 -152°; O6-C7-C8-O9 72°; C7-C8-O9-H18 -59°,5.10
4,H11-N1-C2-O3 -60°; N1-C2-O3-C4 -179°; C2-O3-C4-C5 0°; O6-C7-C8-O9 179°; C7-C8-O9-H18 180°,6.83
5,H11-N1-C2-O3 -60°; N1-C2-O3-C4 -179°; C2-O3-C4-C5 179°; O6-C7-C8-O9 -69°; C7-C8-O9-H18 57°,7.50

O=C(CO)Nc1nccc2n[nH]nc12

conformer,shape,relative energy (kJ/mol)
1,O1-C2-C3-O4 0°; C2-C3-O4-H17 0°; O1-C2-N5-C6 180°; C2-N5-C6-N7 0°; hydrogen bond O4-H···O1 1.99 Å,0.00
2,O1-C2-C3-O4 -123°; C2-C3-O4-H17 -77°; O1-C2-N5-C6 -170°; C2-N5-C6-N7 -11°; hydrogen bond O4-H···N7 1.89 Å,4.79
3,O1-C2-C3-O4 -5°; C2-C3-O4-H17 5°; O1-C2-N5-C6 6°; C2-N5-C6-N7 137°; hydrogen bond O4-H···O1 2.01 Å,15.77
4,O1-C2-C3-O4 -2°; C2-C3-O4-H17 2°; O1-C2-N5-C6 0°; C2-N5-C6-N7 -3°; hydrogen bond O4-H···O1 2.00 Å,20.45
5,O1-C2-C3-O4 -180°; C2-C3-O4-H17 178°; O1-C2-N5-C6 0°; C2-N5-C6-N7 0°; hydrogen bond N5-H···O4 2.02 Å,23.51

O=C(CCO)c1cccc(C2CC2)c1

conformer,shape,relative energy (kJ/mol)
1,O1-C2-C3-C4 3°; C2-C3-C4-O5 -64°; C3-C4-O5-H19 67°; O1-C2-C6-C7 177°; C9-C10-C11-C12 -34°; hydrogen bond O5-H···O1 2.15 Å,0.00
2,O1-C2-C3-C4 3°; C2-C3-C4-O5 -64°; C3-C4-O5-H19 66°; O1-C2-C6-C7 -3°; C9-C10-C11-C12 -59°; hydrogen bond O5-H···O1 2.14 Å,4.36
3,O1-C2-C3-C4 -4°; C2-C3-C4-O5 64°; C3-C4-O5-H19 -66°; O1-C2-C6-C7 1°; C9-C10-C11-C12 121°; hydrogen bond O5-H···O1 2.14 Å,4.40
4,O1-C2-C3-C4 -2°; C2-C3-C4-O5 64°; C3-C4-O5-H19 -67°; O1-C2-C6-C7 -178°; C9-C10-C11-C12 -128°; hydrogen bond O5-H···O1 2.16 Å,4.46
5,O1-C2-C3-C4 -1°; C2-C3-C4-O5 -176°; C3-C4-O5-H19 -71°; O1-C2-C6-C7 180°; C9-C10-C11-C12 -146°,12.89

COC[C@H]1C(=O)NC(=O)[C@H]1c1ccc(N)cc1

conformer,shape,relative energy (kJ/mol)
1,C1-O2-C3-C4 -171°; O2-C3-C4-C5 -55°; C8-C10-C11-C12 28°; C13-C14-N15-H28 -27°,0.00
2,C1-O2-C3-C4 -172°; O2-C3-C4-C5 -55°; C8-C10-C11-C12 28°; C13-C14-N15-H28 27°,1.06
3,C1-O2-C3-C4 170°; O2-C3-C4-C5 170°; C8-C10-C11-C12 -148°; C13-C14-N15-H28 26°,3.39
4,C1-O2-C3-C4 170°; O2-C3-C4-C5 170°; C8-C10-C11-C12 -146°; C13-C14-N15-H28 -26°,4.32